Vibrations of CC(=O)OC(=O)/C=C/[C@H](O)c1ccc(Cl)cc1, C12H11ClO4 (computed, isolated molecules, harmonic):

Frequencies (harmonic, cm-1): 11, 28, 40, 54, 63, 96, 100, 107, 151, 192, 222, 225, 258, 276, 294, 325, 354, 394, 416, 452, 484, 549, 579, 598, 634, 645, 666, 708, 737, 747, 828, 843, 852, 892, 911, 961, 967, 974, 991, 1005, 1032, 1035, 1070, 1114, 1118, 1123, 1141, 1196, 1217, 1222, 1255, 1283, 1313, 1324, 1342, 1364, 1410, 1413, 1442, 1479, 1487, 1529, 1623, 1644, 1705, 1812, 1832, 2998, 3066, 3144, 3177, 3180, 3185, 3185, 3214, 3214, 3233, 3841
Zero-point energy: 130.9 kcal/mol
Entropy at 298.15 K (vibrations below 60 cm^-1 counted as 60): 559.9 J/(mol K)
Rotational constants (GHz): 0.795, 0.169, 0.156